A distorted molecule, calculated positions (Å) and forces (meV/Å, ±9). Atoms in the order of the SMILES, hydrogens last

# C=COC/C=C/[Si](C)(C)C

Energy above the relaxed shape: 469 meV

26
positions, forces
C 1.949 4.539 0.143 147 -708 -187
C 0.657 4.229 -0.080 1123 1147 524
O 0.101 3.034 -0.188 -516 -1327 -501
C 0.991 1.900 -0.184 992 1437 1240
C 0.206 0.677 -0.432 105 -1635 1656
C 0.279 -0.414 0.402 -72 1532 -1586
Si -0.634 -1.985 0.106 -1479 168 -848
C 0.528 -3.382 -0.183 1937 286 1347
C -1.794 -1.795 -1.453 2812 955 1664
C -1.695 -2.339 1.608 -829 1588 -617
H 2.762 3.793 0.205 -660 572 -9
H 2.209 5.583 0.235 10 -54 -28
H -0.078 5.022 -0.128 -100 -90 -55
H 1.505 1.921 0.848 -580 -425 -1531
H 1.758 2.083 -0.966 -292 -195 349
H -0.453 0.678 -1.284 -85 26 -245
H 0.950 -0.326 1.238 218 62 347
H 0.010 -4.310 -0.273 -376 -713 -302
H 1.202 -3.503 0.742 -838 208 -1263
H 1.199 -3.213 -1.040 -333 -165 253
H -1.147 -1.585 -2.292 21 -64 -432
H -2.303 -2.686 -1.574 -1190 -1706 -450
H -2.433 -0.969 -1.297 -919 780 68
H -2.449 -1.512 1.756 805 -706 -167
H -2.265 -3.230 1.463 -288 -772 46
H -1.107 -2.397 2.495 386 -199 727